Geometry (calculated, isolated molecules, Å, at the energy minimum):

**COC(=O)c1cc(F)no1, C5H4FNO3**

14
COC(=O)c1cc(F)no1 C5H4FNO3
H 2.593 2.347 0.812
H 2.980 1.130 -0.438
O 1.504 -1.032 -0.217
C 0.738 -0.130 0.006
H 2.897 0.645 1.266
H -1.094 -2.362 -0.738
C 2.487 1.312 0.513
O -1.532 0.754 0.136
C -2.766 -0.887 -0.408
N -2.847 0.363 -0.052
C -1.446 -1.384 -0.476
O 1.073 1.099 0.383
F -3.862 -1.563 -0.667
C -0.726 -0.292 -0.120

Rotational constants (GHz): 4.438, 0.721, 0.623

**C/N=C(\CC(C)=O)Cc1ccc(C(F)(F)F)cc1, C13H14F3NO**

32
C/N=C(\CC(C)=O)Cc1ccc(C(F)(F)F)cc1 C13H14F3NO
N 2.275 1.532 1.150
H 1.929 1.028 3.147
H -0.193 -0.068 1.900
C -0.299 -0.408 -2.027
C 1.516 1.073 -1.065
H 1.879 -1.389 -0.403
H 1.635 2.152 -1.123
C 0.071 0.690 -1.252
H 0.459 -0.968 -2.558
C -0.060 -1.137 1.727
H -1.910 -1.646 -2.726
C 1.408 -1.458 1.659
H -3.019 1.604 -0.172
H 3.346 0.221 2.468
C -0.922 1.413 -0.590
C -1.631 -0.790 -2.128
F -4.580 0.032 -2.729
C 2.200 -0.864 0.500
C -2.607 -0.066 -1.454
H 3.389 1.954 2.844
C 2.770 1.147 2.461
C 2.025 0.630 0.288
F -4.796 -0.011 -0.589
O 1.948 -2.176 2.469
C -2.256 1.043 -0.690
H -0.641 2.264 0.016
H -0.521 -1.702 2.531
H 2.122 0.611 -1.848
C -4.046 -0.458 -1.601
H 3.250 -1.103 0.669
F -4.195 -1.787 -1.651
H -0.545 -1.362 0.775

Rotational constants (GHz): 0.829, 0.205, 0.191